# Tautomers, calculated (isolated molecules, 298.15 K, from a machine-learned potential, ±0.4 kcal/mol)

tautomer A	tautomer B	ΔH (A to B) (kcal/mol)	ΔG (A to B) (kcal/mol)
COC1=COCC1=O	COc1cocc1O	2.4	2.4
CSC1=COCC1=O	CSc1cocc1O	6.1	6.0
CSC1=COCC1=S	CSc1cocc1S	-5.5	-5.9
Cc1cocc1C(=N)O	Cc1cocc1C(N)=O	-10.8	-11.4
N#Cc1cocc1C(=N)O	N#Cc1cocc1C(N)=O	-12.0	-12.3